# Bond strengths, computed (gas phase, 298.15 K, some bonds left out, machine-learned potential, ±0.6 kcal/mol)

## CC(C)(C)c1cccc(NC(=O)C[N+](=O)[O-])c1

bond: radicals formed, bond dissociation enthalpy (kcal/mol)
C-H: CC(C)(C)c1cc[c]c(NC(=O)C[N+](=O)[O-])c1 + [H] (hydrogen atom), 113.8
C-N: CC(C)(C)c1c[c]ccc1 + [NH]C(=O)C[N+](=O)[O-], 113.4
C-H: CC(C)(C)c1c[c]cc(NC(=O)C[N+](=O)[O-])c1 + [H] (hydrogen atom), 112.7
C-H: CC(C)(C)c1[c]ccc(NC(=O)C[N+](=O)[O-])c1 + [H] (hydrogen atom), 112.2
C-H: CC(C)(C)c1[c]c(NC(=O)C[N+](=O)[O-])ccc1 + [H] (hydrogen atom), 111.9
C-H: [CH2]C(C)(C)c1cccc(NC(=O)C[N+](=O)[O-])c1 + [H] (hydrogen atom), 102.6
C-C: C[C](C)C (tert-butyl radical) + O=C(C[N+](=O)[O-])Nc1c[c]ccc1, 99.0
N-H: CC(C)(C)c1cccc([N]C(=O)C[N+](=O)[O-])c1 + [H] (hydrogen atom), 97.2
C-H: CC(C)(C)c1cccc(NC(=O)[CH][N+](=O)[O-])c1 + [H] (hydrogen atom), 95.3
C-N: CC(C)(C)c1cccc([NH])c1 + O=[C]C[N+](=O)[O-], 86.9
C-C: CC(C)(C)c1cccc(N[C]=O)c1 + [CH2][N+](=O)[O-], 85.0
C-C: [CH3] (methyl radical) + C[C](C)c1cccc(NC(=O)C[N+](=O)[O-])c1, 76.4
C-N: [CH2]C(=O)Nc1cccc(C(C)(C)C)c1 + O=[N+][O-], 54.7

## NNCNc1c(C(N)(F)F)ccc(C(N)=O)c1Br

C-H: NNCNc1c(C(N)(F)F)c[c]c(C(N)=O)c1Br + [H] (hydrogen atom), 114.5
C-H: NNCNc1c(C(N)(F)F)[c]cc(C(N)=O)c1Br + [H] (hydrogen atom), 113.7
C-F: NNCNc1c([C](N)F)ccc(C(N)=O)c1Br + [F] (fluorine atom), 112.4
N-H: [NH]C(=O)c1ccc(C(N)(F)F)c(NCNN)c1Br + [H] (hydrogen atom), 111.8
N-H: [NH]C(F)(F)c1ccc(C(N)=O)c(Br)c1NCNN + [H] (hydrogen atom), 107.3
C-N: [NH]CNN + NC(=O)c1ccc(C(N)(F)F)[c]c1Br, 100.8
C-C: NNCNc1[c]ccc(C(N)=O)c1Br + N[C](F)F, 100.8
C-C: NNCNc1c(Br)[c]ccc1C(N)(F)F + N[C]=O, 97.4
C-N: NNCNc1c(C(N)(F)F)ccc([C]=O)c1Br + [NH2] (amino radical), 97.3
N-H: NNC[N]c1c(C(N)(F)F)ccc(C(N)=O)c1Br + [H] (hydrogen atom), 97.1
C-N: NNCNc1c([C](F)F)ccc(C(N)=O)c1Br + [NH2] (amino radical), 94.9
C-H: NN[CH]Nc1c(C(N)(F)F)ccc(C(N)=O)c1Br + [H] (hydrogen atom), 94.8
N-H: [NH]NCNc1c(C(N)(F)F)ccc(C(N)=O)c1Br + [H] (hydrogen atom), 81.0
N-H: N[N]CNc1c(C(N)(F)F)ccc(C(N)=O)c1Br + [H] (hydrogen atom), 81.0
C-Br: NNCNc1[c]c(C(N)=O)ccc1C(N)(F)F + [Br] (bromine atom), 76.3
C-N: [CH2]NN + [NH]c1c(C(N)(F)F)ccc(C(N)=O)c1Br, 69.9
N-N: [NH2] (amino radical) + [NH]CNc1c(C(N)(F)F)ccc(C(N)=O)c1Br, 66.5
C-N: [NH]N + [CH2]Nc1c(C(N)(F)F)ccc(C(N)=O)c1Br, 66.1

## O=NCC[N+](=O)[O-]

C-H: O=N[CH]C[N+](=O)[O-] + [H] (hydrogen atom), 70.9
C-C: [CH2]N=O + [CH2][N+](=O)[O-], 58.6
C-N: [CH2]CN=O + O=[N+][O-], 58.0
C-N: [N]=O + [CH2]C[N+](=O)[O-], 38.6